Bond strengths of FC(F)(F)c1ccncc1C(F)(F)F (computed, gas phase, 298.15 K, ±0.03 eV):

{"bond": "C-F", "radicals_formed": "fluorine atom, [F] + F[C](F)c1ccncc1C(F)(F)F", "bond_dissociation_enthalpy_ev": 5.043}
{"bond": "C-C", "radicals_formed": "F[C](F)F + FC(F)(F)c1[c]ccnc1", "bond_dissociation_enthalpy_ev": 4.524}
{"bond": "C-C", "radicals_formed": "FC(F)(F)c1[c]cncc1 + F[C](F)F", "bond_dissociation_enthalpy_ev": 4.582}
{"bond": "C-F", "radicals_formed": "F[C](F)c1cnccc1C(F)(F)F + fluorine atom, [F]", "bond_dissociation_enthalpy_ev": 5.063}
{"bond": "C-H", "radicals_formed": "FC(F)(F)c1[c]cncc1C(F)(F)F + hydrogen atom, [H]", "bond_dissociation_enthalpy_ev": 4.984}
{"bond": "C-H", "radicals_formed": "FC(F)(F)c1c[c]ncc1C(F)(F)F + hydrogen atom, [H]", "bond_dissociation_enthalpy_ev": 4.707}
{"bond": "C-H", "radicals_formed": "FC(F)(F)c1[c]nccc1C(F)(F)F + hydrogen atom, [H]", "bond_dissociation_enthalpy_ev": 4.717}